## Conformers (computed, isolated molecules, atoms numbered as in the SMILES, hydrogens last, ±0.004 eV)

### O=S(=O)(COc1snnc1B(O)O)Nc1cccc2nncnc12

conformer: shape | energy above the lowest (eV)
1: O1-S2-C4-O5 70°; S2-C4-O5-C6 -82°; C4-O5-C6-S7 -10°; N9-C10-B11-O12 4°; C10-B11-O12-H27 -1° | 0.000
2: O1-S2-C4-O5 171°; S2-C4-O5-C6 -131°; C4-O5-C6-S7 145°; N9-C10-B11-O12 -3°; C10-B11-O12-H27 0°; hydrogen bond O12-H···N9 2.26 Å | 0.015
3: O1-S2-C4-O5 -82°; S2-C4-O5-C6 72°; C4-O5-C6-S7 -121°; N9-C10-B11-O12 178°; C10-B11-O12-H27 179° | 0.130
4: O1-S2-C4-O5 -57°; S2-C4-O5-C6 -175°; C4-O5-C6-S7 7°; N9-C10-B11-O12 -178°; C10-B11-O12-H27 0° | 0.234

### N#Cc1ccc(/C=C(/O)CC=O)cc1

1: C5-C6-C7-C8 -140°; C7-C8-O9-H18 -149°; C7-C8-C10-C11 139°; C8-C10-C11-O12 17°; hydrogen bond O9-H···O12 1.86 Å | 0.000
2: C5-C6-C7-C8 36°; C7-C8-O9-H18 5°; C7-C8-C10-C11 -103°; C8-C10-C11-O12 119° | 0.008
3: C5-C6-C7-C8 -138°; C7-C8-O9-H18 8°; C7-C8-C10-C11 -103°; C8-C10-C11-O12 17° | 0.029
4: C5-C6-C7-C8 133°; C7-C8-O9-H18 -155°; C7-C8-C10-C11 130°; C8-C10-C11-O12 38°; hydrogen bond O9-H···O12 1.94 Å | 0.034

### N#Cc1ccc(/C=C(\O)CC=O)cc1

1: C5-C6-C7-C8 176°; C7-C8-O9-H18 -157°; C7-C8-C10-C11 137°; C8-C10-C11-O12 30°; hydrogen bond O9-H···O12 1.86 Å | 0.000
2: C5-C6-C7-C8 -43°; C7-C8-O9-H18 -4°; C7-C8-C10-C11 -113°; C8-C10-C11-O12 133° | 0.106
3: C5-C6-C7-C8 -41°; C7-C8-O9-H18 -6°; C7-C8-C10-C11 115°; C8-C10-C11-O12 141° | 0.112
4: C5-C6-C7-C8 -41°; C7-C8-O9-H18 -7°; C7-C8-C10-C11 -115°; C8-C10-C11-O12 -141° | 0.114

### CC(=O)CC[C@H](N)CC(=O)O

1: C1-C2-C4-C5 164°; C2-C4-C5-C6 -74°; C4-C5-C6-N7 64°; C5-C6-N7-H20 27°; C5-C6-C8-C9 69°; hydrogen bond N7-H···O3 2.15 Å; hydrogen bond O11-H···N7 1.72 Å | 0.000
2: C1-C2-C4-C5 -171°; C2-C4-C5-C6 64°; C4-C5-C6-N7 170°; C5-C6-N7-H20 43°; C5-C6-C8-C9 52°; hydrogen bond O11-H···N7 1.82 Å | 0.030
3: C1-C2-C4-C5 173°; C2-C4-C5-C6 74°; C4-C5-C6-N7 -95°; C5-C6-N7-H20 164°; C5-C6-C8-C9 56°; hydrogen bond N7-H···O3 2.00 Å; hydrogen bond O11-H···N7 1.77 Å | 0.055
4: C1-C2-C4-C5 169°; C2-C4-C5-C6 170°; C4-C5-C6-N7 175°; C5-C6-N7-H20 162°; C5-C6-C8-C9 52°; hydrogen bond O11-H···N7 1.83 Å | 0.068
5: C1-C2-C4-C5 -179°; C2-C4-C5-C6 177°; C4-C5-C6-N7 -63°; C5-C6-N7-H20 -66°; C5-C6-C8-C9 -175° | 0.088

### C=C/C=C(/C(C)=O)N(C)C

1: C1-C2-C3-C4 -179°; C3-C4-C5-C6 3°; C3-C4-N8-C9 -119° | 0.000
2: C1-C2-C3-C4 176°; C3-C4-C5-C6 -12°; C3-C4-N8-C9 -101° | 0.001
3: C1-C2-C3-C4 -173°; C3-C4-C5-C6 -149°; C3-C4-N8-C9 -145° | 0.113
4: C1-C2-C3-C4 180°; C3-C4-C5-C6 180°; C3-C4-N8-C9 68° | 0.123

### CC(C)(C)[C@H]1CC[C@H](S)C1=O

1: C1-C2-C5-C6 167°; C7-C8-S9-H27 -154° | 0.000
2: C1-C2-C5-C6 -179°; C7-C8-S9-H27 -166° | 0.059
3: C1-C2-C5-C6 -72°; C7-C8-S9-H27 55° | 0.070
4: C1-C2-C5-C6 62°; C7-C8-S9-H27 -51° | 0.148
5: C1-C2-C5-C6 63°; C7-C8-S9-H27 47° | 0.155